Reaction enthalpies from bond strengths, calculated (isolated molecules, 298.15 K, bond dissociation enthalpies in kcal/mol, ±0.6 kcal/mol)

CNC(=O)CS + [H][H] → CNC(C)=O + S; broken C-S in CNC(=O)CS 71.7, H-H in [H][H] 104.1; formed C-H in CNC(C)=O 98.5, S-H in S 90.9; ΔH 175.8 - 189.4 = -13.6 kcal/mol

CC(=O)Oc1cc(Cc2ccccc2)on1 + F → Fc1ccccc1 + CC(=O)Oc1cc(C)on1; broken C-C in CC(=O)Oc1cc(Cc2ccccc2)on1 90.8, F-H in F 136.3; formed C-F in Fc1ccccc1 126.6, C-H in CC(=O)Oc1cc(C)on1 90.2; ΔH 227.1 - 216.8 = 10.3 kcal/mol

COC1CC(C2CC2)CCC1O + O → OO + COC1CCCC(C2CC2)C1; broken O-C in COC1CC(C2CC2)CCC1O 98.1, O-H in O 118.6; formed O-O in OO 50.1, C-H in COC1CCCC(C2CC2)C1 99.5; ΔH 216.7 - 149.6 = 67.1 kcal/mol